Calculated positions (Å), relaxed molecules. Atoms in the order of the SMILES, hydrogens last

NC/C=C\C=N\Cc1ccccc1

Positions:
N1 4.615 -0.814 -0.616
C2 3.997 -0.705 0.708
C3 2.994 -1.782 0.997
C4 1.669 -1.641 1.151
C5 0.935 -0.384 1.095
N6 -0.329 -0.371 1.263
C7 -0.992 0.920 1.164
C8 -2.021 0.903 0.062
C9 -2.018 1.884 -0.924
C10 -2.973 1.872 -1.938
C11 -3.935 0.872 -1.975
C12 -3.939 -0.117 -0.995
C13 -2.988 -0.101 0.018
H14 5.130 -1.681 -0.690
H15 3.894 -0.852 -1.324
H16 4.798 -0.748 1.448
H17 3.552 0.284 0.792
H18 3.401 -2.788 1.045
H19 1.052 -2.513 1.327
H20 1.486 0.540 0.897
H21 -0.281 1.738 0.993
H22 -1.488 1.103 2.119
H23 -1.265 2.661 -0.903
H24 -2.958 2.640 -2.700
H25 -4.674 0.858 -2.763
H26 -4.682 -0.901 -1.022
H27 -2.979 -0.875 0.773

Bonds of each atom but hydrogen, with their lengths:
N1: C2 1.465, H14 1.011, H15 1.011
C2: N1 1.465, C3 1.500, H16 1.091, H17 1.088
C3: C2 1.500, C4 1.341, H18 1.086
C4: C3 1.341, C5 1.457, H19 1.083
C5: C4 1.457, N6 1.275, H20 1.094
N6: C5 1.275, C7 1.455
C7: N6 1.455, C8 1.508, H21 1.097, H22 1.092
C8: C7 1.508, C9 1.391, C13 1.395
C9: C8 1.391, C10 1.393, H23 1.082
C10: C9 1.393, C11 1.388, H24 1.082
C11: C10 1.388, C12 1.392, H25 1.080
C12: C11 1.392, C13 1.390, H26 1.080
C13: C8 1.395, C12 1.390, H27 1.081

Angles: N1–C2–C3 114°, C2–C3–C4 127°, C3–C4–C5 126°, C4–C5–N6 120°, C5–N6–C7 117°, N6–C7–C8 111°, C7–C8–C9 121°, C7–C8–C13 120°, C9–C8–C13 119°, C8–C9–C10 121°, C9–C10–C11 120°, C10–C11–C12 120°, C11–C12–C13 120°, C8–C13–C12 120°

Nc1ccc(COC(=O)OCF)cc1

Positions:
N1 1.401 -3.963 0.799
C2 0.931 -2.653 0.874
C3 1.747 -1.582 0.510
C4 1.298 -0.276 0.646
C5 0.029 -0.006 1.155
C6 -0.467 1.397 1.295
O7 -1.350 1.768 0.203
C8 -0.733 2.162 -0.898
O9 0.448 2.299 -1.061
O10 -1.683 2.384 -1.833
C11 -1.209 2.918 -3.034
F12 -1.094 4.274 -2.911
C13 -0.782 -1.080 1.520
C14 -0.344 -2.387 1.383
H15 0.683 -4.662 0.713
H16 2.139 -4.104 0.131
H17 2.738 -1.775 0.120
H18 1.934 0.545 0.345
H19 -1.094 1.510 2.174
H20 0.354 2.109 1.332
H21 -0.231 2.516 -3.279
H22 -1.966 2.704 -3.780
H23 -1.771 -0.890 1.917
H24 -0.983 -3.208 1.680

Bonds of each atom but hydrogen, with their lengths:
N1: C2 1.394, H15 1.006, H16 1.005
C2: N1 1.394, C3 1.395, C14 1.398
C3: C2 1.395, C4 1.388, H17 1.082
C4: C3 1.388, C5 1.394, H18 1.081
C5: C4 1.394, C6 1.495, C13 1.394
C6: C5 1.495, O7 1.453, H19 1.086, H20 1.087
O7: C6 1.453, C8 1.322
C8: O7 1.322, O9 1.200, O10 1.351
O9: C8 1.200
O10: C8 1.351, C11 1.397
C11: O10 1.397, F12 1.366, H21 1.085, H22 1.084
F12: C11 1.366
C13: C5 1.394, C14 1.385, H23 1.083
C14: C2 1.398, C13 1.385, H24 1.082

Angles: N1–C2–C3 121°, N1–C2–C14 120°, C3–C2–C14 119°, C2–C3–C4 121°, C3–C4–C5 121°, C4–C5–C6 121°, C4–C5–C13 118°, C6–C5–C13 120°, C5–C6–O7 112°, C6–O7–C8 115°, O7–C8–O9 127°, O7–C8–O10 107°, O9–C8–O10 125°, C8–O10–C11 115°, O10–C11–F12 109°, C5–C13–C14 121°, C2–C14–C13 120°

CC/C=C(\C)C(C)C

Positions:
C1 -2.163 1.924 1.553
C2 -1.657 0.494 1.738
C3 -0.285 0.310 1.162
C4 0.044 -0.290 0.010
C5 -0.960 -0.925 -0.911
C6 1.493 -0.355 -0.418
C7 1.761 0.507 -1.651
C8 1.949 -1.793 -0.666
H9 -2.262 2.160 0.494
H10 -1.466 2.641 1.987
H11 -3.134 2.066 2.028
H12 -2.364 -0.206 1.295
H13 -1.624 0.264 2.804
H14 0.523 0.744 1.744
H15 -0.893 -2.015 -0.873
H16 -1.981 -0.645 -0.665
H17 -0.778 -0.632 -1.945
H18 2.086 0.048 0.407
H19 1.223 0.132 -2.521
H20 1.456 1.539 -1.479
H21 2.824 0.500 -1.896
H22 1.427 -2.228 -1.519
H23 3.017 -1.821 -0.885
H24 1.761 -2.421 0.205

Bonds of each atom but hydrogen, with their lengths:
C1: C2 1.528, H9 1.089, H10 1.090, H11 1.090
C2: C1 1.528, C3 1.499, H12 1.089, H13 1.091
C3: C2 1.499, C4 1.340, H14 1.086
C4: C3 1.340, C5 1.503, C6 1.512
C5: C4 1.503, H15 1.093, H16 1.087, H17 1.090
C6: C4 1.512, C7 1.528, C8 1.529, H18 1.093
C7: C6 1.528, H19 1.089, H20 1.090, H21 1.091
C8: C6 1.529, H22 1.091, H23 1.091, H24 1.090

Angles: C1–C2–C3 112°, C2–C3–C4 128°, C3–C4–C5 124°, C3–C4–C6 120°, C5–C4–C6 117°, C4–C6–C7 112°, C4–C6–C8 112°, C7–C6–C8 110°

CCC(=O)CCC#N

Positions:
C1 -1.511 -0.232 2.405
C2 -1.058 0.498 1.155
C3 -0.071 -0.292 0.327
O4 0.299 -1.402 0.640
C5 0.439 0.382 -0.929
C6 1.418 -0.507 -1.686
C7 1.892 0.150 -2.903
N8 2.249 0.693 -3.859
H9 -2.232 0.369 2.956
H10 -1.973 -1.183 2.151
H11 -0.666 -0.445 3.057
H12 -0.592 1.457 1.398
H13 -1.904 0.743 0.507
H14 0.907 1.329 -0.655
H15 -0.416 0.641 -1.559
H16 2.272 -0.752 -1.057
H17 0.946 -1.451 -1.952

Bonds of each atom but hydrogen, with their lengths:
C1: C2 1.517, H9 1.088, H10 1.087, H11 1.088
C2: C1 1.517, C3 1.511, H12 1.094, H13 1.093
C3: C2 1.511, O4 1.211, C5 1.514
O4: C3 1.211
C5: C3 1.514, C6 1.524, H14 1.091, H15 1.093
C6: C5 1.524, C7 1.462, H16 1.089, H17 1.088
C7: C6 1.462, N8 1.156
N8: C7 1.156

Angles: C1–C2–C3 113°, C2–C3–O4 122°, C2–C3–C5 116°, O4–C3–C5 121°, C3–C5–C6 112°, C5–C6–C7 111°, C6–C7–N8 179°